Calculated reaction thermochemistry (isolated molecules, 298.15 K, from a machine-learned potential, ±0.04 eV)

reaction: type; reaction enthalpy (eV)
c1ccc(CCNc2cccc(C3CC3)c2)cc1 + chlorine (ClCl) = Clc1ccc(CCNc2cccc(C3CC3)c2)cc1 + hydrogen chloride (Cl): chlorination of the aromatic ring; -1.241
c1ccc(CCNc2cccc(C3CC3)c2)cc1 + nitric acid (O[N+](=O)[O-]) = O=[N+]([O-])c1ccc(CCNc2cccc(C3CC3)c2)cc1 + water (O): nitration of the aromatic ring with nitric acid; -1.300
c1ccc(CNc2cccc(C3CC3)c2)cc1 + chlorine (ClCl) = ClC1(c2cccc(NCc3ccccc3)c2)CC1 + hydrogen chloride (Cl): chlorination of a saturated carbon; -1.237
c1ccc(CNc2cccc(C3CC3)c2)cc1 + chlorine (ClCl) = Clc1ccc(C2CC2)cc1NCc1ccccc1 + hydrogen chloride (Cl): chlorination of the aromatic ring; -1.379
c1ccc(Cc2cccc(NCC3CC3)c2)cc1 + methane (C) = Cc1cccc(NCC2CC2)c1 + toluene (Cc1ccccc1): exchange of groups with methane; 0.135
c1ccc(Cc2cccc(NCC3CC3)c2)cc1 + nitric acid (O[N+](=O)[O-]) = O=[N+]([O-])c1cc(Cc2ccccc2)cc(NCC2CC2)c1 + water (O): nitration of the aromatic ring with nitric acid; -1.378
BrCOc1cccc(-c2ccccc2)c1 + nitric acid (O[N+](=O)[O-]) = O=[N+]([O-])c1ccc(OCBr)cc1-c1ccccc1 + water (O): nitration of the aromatic ring with nitric acid; -1.117
BrCOc1cccc(-c2ccccc2)c1 + ammonia (N) = NCOc1cccc(-c2ccccc2)c1 + hydrogen bromide (Br): exchange of bromine for amino; -0.017
BrCOc1cccc(Br)c1 + chlorine (ClCl) = ClC(Br)Oc1cccc(Br)c1 + hydrogen chloride (Cl): chlorination of a saturated carbon; -1.084
BrCOc1cccc(Br)c1 + chlorine (ClCl) = Clc1ccc(OCBr)cc1Br + hydrogen chloride (Cl): chlorination of the aromatic ring; -1.157
Brc1cccc(OCC2CC2)c1 + hydrogen ([H][H]) = CC(C)COc1cccc(Br)c1: opening of the three-membered ring with hydrogen; -1.663
Brc1cccc(OCC2CC2)c1 + hydrogen chloride (Cl) = Clc1cccc(OCC2CC2)c1 + hydrogen bromide (Br): exchange of bromine for chlorine; 0.047
Brc1cccc(OCCc2ccccc2)c1 + methane (C) = CCOc1cccc(Br)c1 + toluene (Cc1ccccc1): exchange of groups with methane; 0.116
Brc1cccc(OCCc2ccccc2)c1 + chlorine (ClCl) = Clc1ccccc1CCOc1cccc(Br)c1 + hydrogen chloride (Cl): chlorination of the aromatic ring; -1.295
Brc1cccc(OCc2ccccc2)c1 + chlorine (ClCl) = Clc1c(Br)cccc1OCc1ccccc1 + hydrogen chloride (Cl): chlorination of the aromatic ring; -1.083
Brc1cccc(OCc2ccccc2)c1 + chlorine (ClCl) = ClC(Oc1cccc(Br)c1)c1ccccc1 + hydrogen chloride (Cl): chlorination of a saturated carbon; -1.325
C#CCOc1cccc(-c2ccccc2)c1 + hydrogen ([H][H]) = C=CCOc1cccc(-c2ccccc2)c1: hydrogenation of the C#C bond to C=C; -1.845
C#CCOc1cccc(-c2ccccc2)c1 + methane (C) = acetylene (C#C) + CCOc1cccc(-c2ccccc2)c1: exchange of groups with methane; 0.117
C#CCOc1cccc(C#C)c1 + chlorine (ClCl) = C#CCOc1cc(Cl)cc(C#C)c1 + hydrogen chloride (Cl): chlorination of the aromatic ring; -1.250
C#CCOc1cccc(C#C)c1 + nitric acid (O[N+](=O)[O-]) = C#CCOc1cc(C#C)ccc1[N+](=O)[O-] + water (O): nitration of the aromatic ring with nitric acid; -1.042
C#CCOc1cccc(C(N)=O)c1 + chlorine (ClCl) = C#CCOc1ccc(Cl)c(C(N)=O)c1 + hydrogen chloride (Cl): chlorination of the aromatic ring; -1.155
C#CCOc1cccc(C(N)=O)c1 + chlorine (ClCl) = C#CC(Cl)Oc1cccc(C(N)=O)c1 + hydrogen chloride (Cl): chlorination of a saturated carbon; -1.169
C#CCOc1cccc(C=C)c1 + nitric acid (O[N+](=O)[O-]) = C#CCOc1cc(C=C)ccc1[N+](=O)[O-] + water (O): nitration of the aromatic ring with nitric acid; -1.074
C#CCOc1cccc(C=C)c1 + nitric acid (O[N+](=O)[O-]) = C#CCOc1ccc([N+](=O)[O-])c(C=C)c1 + water (O): nitration of the aromatic ring with nitric acid; -1.182